**Calculated isomers (isolated molecules, 298.15 K)**

C11H14BrN3O3S (±0.3 kcal/mol):

{"isomer": "C[C@]1(Br)N[C@H]2SCO[C@H]2[C@H](CC(=O)n2cccn2)O1", "relative_enthalpy_kcal_per_mol": 0.0}
{"isomer": "C[C@]1(Br)N[C@H]2SCO[C@H]2[C@@H](CC(=O)n2cccn2)O1", "relative_enthalpy_kcal_per_mol": 4.1}
{"isomer": "C[C@]1(Br)N[C@H]2SCO[C@@H]2[C@H](CC(=O)n2cccn2)O1", "relative_enthalpy_kcal_per_mol": 7.3}
{"isomer": "C[C@]1(Br)N[C@H]2SCO[C@@H]2[C@@H](CC(=O)n2cccn2)O1", "relative_enthalpy_kcal_per_mol": 7.7}

C18H20 (±0.8 kcal/mol):

{"isomer": "Cc1ccc([C@H]2CC[C@@H]2c2ccc(C)cc2)cc1", "relative_enthalpy_kcal_per_mol": 0.0}
{"isomer": "c1ccc(CCCc2cccc(C3CC3)c2)cc1", "relative_enthalpy_kcal_per_mol": 6.6}

C7H9F2NO (±0.2 kcal/mol):

{"isomer": "C=C(/C=C\\NC(C)=O)C(F)F", "relative_enthalpy_kcal_per_mol": 0.0}
{"isomer": "C=C(/C=C/NC(C)=O)C(F)F", "relative_enthalpy_kcal_per_mol": 0.6}

C22H27NO (±0.3 kcal/mol):

{"isomer": "NC[C@H]1CCCCC[C@H]1C#Cc1cc(CCO)cc2ccccc12", "relative_enthalpy_kcal_per_mol": 0.0}
{"isomer": "NC[C@H]1CCCCC[C@@H]1C#Cc1cc(CCO)cc2ccccc12", "relative_enthalpy_kcal_per_mol": 0.7}